Reaction enthalpies from bond strengths, calculated (isolated molecules, 298.15 K, bond dissociation enthalpies in kJ/mol, from a machine-learned potential, ±3 kJ/mol):

COc1ccc(-c2cc(CF)[nH]n2)cc1 + ClCl (chlorine) -> FCc1cc(-c2ccc(OCCl)cc2)n[nH]1 + Cl (hydrogen chloride); broken C-H in COc1ccc(-c2cc(CF)[nH]n2)cc1 408.1, Cl-Cl in ClCl (chlorine) 242.0; formed C-Cl in FCc1cc(-c2ccc(OCCl)cc2)n[nH]1 344.4, H-Cl in Cl (hydrogen chloride) 431.1; ΔH 650.1 - 775.5 = -125.4 kJ/mol